**Geometry, computed (gas phase, Å, at the energy minimum)**

31
C12H10N4O4S
C 1.85 -1.41 -0.99
C 2.44 1.20 1.25
H 3.40 1.26 0.75
H -3.00 -0.22 1.45
C 1.43 0.48 0.37
H 2.23 -0.73 -1.76
N -3.31 -2.48 -2.23
H 1.44 0.92 -0.63
N -2.17 -2.17 -1.79
H -1.35 5.75 3.05
H -1.05 -0.94 0.01
N -1.01 -0.19 0.69
C 0.08 0.58 0.99
O 1.88 -0.88 0.27
N -1.67 1.22 2.26
H 2.40 -2.35 -0.99
H -1.48 -3.44 -4.71
C 0.24 -2.26 -2.50
O 1.09 -2.55 -3.30
C -1.20 -2.50 -2.71
O -3.13 -3.07 -3.53
C 0.46 2.52 2.62
C -0.36 1.45 1.95
H 2.57 0.63 2.18
H 0.80 2.18 3.60
C -1.83 -3.05 -3.77
O 0.46 -1.70 -1.31
C -2.03 0.23 1.48
C -0.27 3.78 2.79
S 1.95 2.89 1.62
C -0.84 4.83 2.92

Structure: C#C[C@@H]1SC[C@@H](OCOC(=O)c2conn2)c2[nH]cnc21

35
C12H17NO2S3
H -0.55 1.59 0.51
C -0.36 -1.17 -1.40
H 0.53 0.61 -3.28
H 1.82 1.75 -2.98
C 1.45 0.77 -2.71
C 0.84 -0.52 -0.70
H -5.64 1.47 1.39
C -2.02 0.05 0.34
C -5.50 1.23 0.34
H 0.24 -1.27 1.22
S 3.57 -1.04 -0.16
C 4.22 -0.40 2.35
H -2.26 -0.93 0.78
H -0.11 -1.39 -2.44
N 1.17 0.76 -1.29
C 5.18 -0.04 2.98
H 2.15 -1.83 -1.83
C -3.20 0.97 0.58
H -0.57 -2.12 -0.92
C 0.45 -0.29 0.78
H -0.93 0.78 2.02
C 1.97 -1.57 -0.79
O -4.34 0.40 0.17
H 6.03 0.27 3.54
O -3.13 2.06 1.09
H -5.39 2.15 -0.23
H 1.67 -2.49 -0.28
H 2.19 0.03 -3.04
C 3.06 -0.80 1.57
S 1.78 0.47 1.77
H 2.67 -1.75 1.94
H -6.33 0.64 -0.03
H 1.95 1.15 -0.78
S -1.86 -0.18 -1.46
C -0.76 0.62 0.95

Structure: C#C[C@@H]1SC[C@@]2(NC)CS[C@H](C(=O)OC)C[C@@H]2S1

35
C12H17NO2S3
H -4.22 -0.34 1.22
H 2.19 -1.58 -5.66
S -2.43 -0.17 -0.27
C -3.52 1.62 1.46
S -2.37 -0.45 2.76
H 1.79 1.12 3.75
H -0.63 -0.69 -2.53
H 1.46 -1.84 1.26
H -1.06 1.53 0.62
H -1.27 -2.03 1.32
C -0.02 -0.25 1.24
C -0.01 0.81 -1.08
H 1.96 -0.40 0.37
C -3.28 0.20 1.29
H -0.41 -1.69 2.82
H 0.95 1.24 -0.79
H 2.37 -0.16 2.71
C 1.47 0.27 3.15
H -0.52 1.56 -1.70
C -3.70 2.80 1.61
H -3.86 3.84 1.74
H 3.32 -1.29 -4.31
C -0.94 -1.24 1.99
C 2.44 -0.93 -4.83
H -0.18 1.27 2.55
S 0.59 -1.91 -0.91
H 1.03 -0.47 3.82
H 2.61 0.08 -5.17
O 1.30 -0.98 -3.95
C 0.24 -0.43 -1.93
O 2.37 0.47 -2.61
C -0.82 0.56 0.18
N 0.58 0.76 2.11
C 1.11 -1.06 0.59
C 1.42 -0.23 -2.85

Structure: C#C[C@@H]1SC[C@@]2(NC)CS[C@H](C(=O)OC)C[C@H]2S1

43
C19H21NOS
S -2.93 2.49 0.97
C 0.86 -2.77 -3.92
H -0.11 2.00 0.50
H 1.06 -5.29 -2.53
O 0.71 -1.12 1.03
H 2.05 3.06 3.44
C -1.91 3.27 2.26
C -0.02 2.59 3.82
H -2.02 1.82 3.82
C 1.19 -4.15 -4.47
H -0.83 0.05 2.71
H 1.98 -4.18 -5.21
C -1.28 2.14 3.08
H 0.34 -4.72 -4.83
C 1.22 -2.21 -1.57
C 1.15 2.83 2.87
C 0.14 1.20 1.20
C 0.38 -1.51 -4.23
C 1.65 -4.51 -3.01
C -2.44 -0.08 0.27
C -1.04 0.96 2.14
C -2.40 0.79 1.43
H 1.67 0.75 2.63
C 0.49 -0.08 0.44
H 0.24 0.95 -1.26
H 2.71 -4.75 -2.91
C 1.27 -3.09 -2.63
N 0.60 0.08 -0.91
H 1.52 -2.45 -0.56
H -2.54 -1.45 -1.54
H -2.53 3.91 2.88
H 2.22 1.77 1.32
H -3.11 0.41 2.16
H 0.26 1.81 4.53
H -0.23 3.49 4.40
H 0.95 3.69 2.23
C 0.72 -0.93 -1.88
H -1.16 3.89 1.78
H 0.05 -1.23 -5.22
C -2.51 -0.81 -0.70
C 1.39 1.60 2.00
H -0.07 0.39 -3.36
C 0.31 -0.60 -3.18

Structure: C#C[C@@H]1SC[C@@H]2CCC[C@@H](C(=O)Nc3ccc4c(c3)CC4)[C@@H]21

43
C19H21NOS
C 0.61 -1.62 -1.25
H -0.75 0.84 4.40
H 1.14 0.54 2.04
C -2.01 3.87 1.80
H -1.80 -0.23 2.31
C 1.51 -2.91 -3.51
S -1.22 4.00 0.16
H 0.95 1.26 4.36
H 1.93 -4.74 -4.67
H -0.38 -5.06 -3.85
H 3.42 -1.91 -3.20
C -0.98 0.17 1.71
H -0.98 1.84 -0.85
H -1.29 -2.60 -1.54
H -0.92 -3.69 -4.84
H 2.57 -0.77 -1.17
H 0.49 3.00 2.63
C -0.66 2.25 0.11
H 1.39 -3.38 -5.67
C 0.26 0.23 2.60
C -0.32 2.60 3.24
C 1.32 -3.84 -4.69
H 3.07 2.22 0.07
H 1.01 -0.33 0.28
H -0.47 3.28 4.07
H -3.08 3.93 1.67
C -0.94 -0.78 0.52
C 0.22 -3.09 -3.04
N 0.28 -0.92 -0.08
C -0.29 -2.47 -1.91
C 2.00 2.20 0.10
C 2.41 -2.07 -2.86
C -1.60 2.53 2.41
H -2.41 2.18 3.06
H 0.46 -0.77 2.99
C -0.15 -4.04 -4.16
C 1.92 -1.44 -1.72
C 0.05 1.21 3.75
O -1.96 -1.34 0.13
H -1.68 4.71 2.42
C 0.80 2.20 0.15
H -2.46 1.41 0.81
C -1.47 1.55 1.24

Structure: C#C[C@@H]1SC[C@@H]2CCC[C@H](C(=O)Nc3ccc4c(c3)CC4)[C@@H]21

29
C9H14BNO2S2
C -1.54 1.04 -0.73
H -2.09 1.22 0.20
O 1.66 -1.59 -2.06
C 0.79 1.08 3.97
H 2.12 -1.17 -1.33
C 0.38 2.16 0.36
C 1.49 0.95 3.00
H 0.16 -2.65 -3.53
H -0.44 -0.30 1.34
H 0.20 1.19 4.85
N -2.15 -0.11 -1.38
B 0.36 -1.88 -1.77
S 2.15 2.26 0.71
H 0.17 3.05 -0.24
H 0.53 0.84 -1.31
H -1.80 -0.21 -2.32
H -0.28 -2.48 0.22
S 1.85 -0.75 0.92
C -0.39 -1.58 -0.39
H -1.69 1.92 -1.36
C 0.14 -0.38 0.41
H -2.41 -1.27 0.32
H -0.16 2.26 1.30
O -0.38 -2.48 -2.75
H -2.32 -2.17 -1.20
C 2.27 0.80 1.78
H 3.33 0.70 2.02
C -1.89 -1.34 -0.64
C -0.05 0.91 -0.39

Structure: C#C[C@@H]1SC[C@@H]2CNC[C@@H](B(O)O)[C@H]2S1